**Computed geometry (gas phase, Å, at the energy minimum)**

**C/C(=C\C=O)c1ccc([N+](=O)[O-])cc1, C10H9NO3**

23
C10H9NO3
N -3.2480 -1.0842 -2.3715
C 0.0294 0.0282 0.0759
H 0.8310 -0.5954 2.7961
C 0.9281 0.4214 2.4136
H 2.4896 0.5994 -0.7122
C -0.9399 -0.8664 0.5426
H 1.7251 0.9054 2.9666
C -0.1182 0.5659 -1.2083
C 2.3684 0.6804 0.3603
H 0.5975 1.2892 -1.5711
H -0.8556 -1.2892 1.5325
H -1.3151 0.6236 -3.0017
O -4.0302 -1.9102 -1.9257
C 3.5908 1.0702 1.0684
O -3.3390 -0.5555 -3.4690
C -2.0096 -1.2437 -0.2559
H 3.5428 1.1701 2.1628
C 1.1785 0.4044 0.9317
O 4.6357 1.2793 0.4869
C -2.1132 -0.6981 -1.5241
H -2.7554 -1.9423 0.0880
C -1.1869 0.2088 -2.0148
H -0.0058 0.9390 2.6289

Rotational constants (GHz): 2.068, 0.282, 0.254

**O=C(NCBr)OCC(F)(F)F, C4H5BrF3NO2**

16
C4H5BrF3NO2
F 0.3867 -0.0741 -3.8085
F 1.1029 1.6125 -2.6698
C 0.8830 -0.4617 -1.5671
C -0.9835 0.0721 2.7469
H 0.5949 1.0764 1.8043
Br -0.0553 -1.2106 3.9246
F -0.8915 0.8742 -2.3464
C -0.1841 -0.2753 0.5110
H 1.9228 -0.6828 -1.7881
C 0.3619 0.5049 -2.6055
H -1.8652 -0.4469 2.3961
O -0.9488 -1.1652 0.2533
N -0.1999 0.4812 1.6464
H 0.2785 -1.3642 -1.5908
H -1.2287 0.9100 3.3854
O 0.8263 0.1496 -0.2918

Rotational constants (GHz): 2.830, 0.240, 0.240

**Cc1ccc(CC(=O)Cc2ccco2)cc1, C14H14O2**

30
C14H14O2
C 0.9786 -1.6075 1.5727
C -2.6021 -1.2717 -0.8640
H -3.2319 0.8963 -3.4055
H 2.7697 -2.0671 0.5343
H 2.1070 1.1950 -1.2154
C -1.7799 -1.4160 0.2448
H -3.6024 -0.8285 -3.3487
H -1.7612 -2.3545 0.7849
C 2.5649 1.1448 -0.2434
C 3.2699 2.1830 0.4489
C -0.9705 -0.3622 0.6729
O 3.2300 0.3589 1.7340
H -0.3765 1.6565 0.2740
H -1.8426 1.9118 -1.6908
C 1.9983 -1.3003 0.4814
H 0.4306 0.3955 2.1032
C -0.0649 -0.5467 1.8664
C -3.5599 0.0852 -2.7582
C -1.8303 0.9734 -1.1509
H -4.5747 0.3120 -2.4292
H -3.2232 -2.1003 -1.1792
H -0.6270 -0.8798 2.7369
H 3.4688 3.1830 0.1075
C -2.6419 -0.0737 -1.5797
C 2.5715 0.0635 0.5757
H 4.1922 2.0334 2.4776
C 3.6457 1.6510 1.6359
H 1.4892 -1.3890 -0.4800
C -1.0041 0.8324 -0.0395
O 0.9767 -2.6787 2.1335

Rotational constants (GHz): 0.924, 0.331, 0.266

**C[C@@H]1C[C@H](S)CCC1=O, C7H12OS**

21
C7H12OS
H 1.8820 -0.1947 1.1687
C 1.5437 -0.9071 0.4112
H -1.8496 -0.5049 0.9317
O 0.9078 2.0119 -1.3615
H -0.1915 -2.1133 0.0401
H 1.3258 -0.9871 -1.7298
C -1.7725 1.7047 -0.7268
H -1.1539 -0.2364 -1.4230
C 0.5875 0.8852 -1.0524
H -2.7894 1.3962 -0.4877
H -0.5544 0.5602 1.4516
H 2.5760 0.1470 -1.1988
C 0.1268 -1.3487 0.7552
C 1.5876 -0.2450 -0.9697
C -0.8373 0.5112 -0.6854
C -0.8399 -0.1733 0.6900
H -1.7683 2.1747 -1.7072
H -1.4590 2.4556 -0.0027
H 2.2216 -1.7583 0.4463
S 0.0439 -2.2124 2.3506
H 0.4132 -1.1656 3.0994

Rotational constants (GHz): 2.493, 0.876, 0.694

**OCc1cocc1Cl, C5H5ClO2**

13
C5H5ClO2
H 1.8041 -0.2121 1.6808
H -2.1680 -2.1781 -0.6856
C -1.5599 -1.3077 -0.5295
O 1.6618 0.7298 1.5597
C 1.2783 0.9409 0.2093
C -0.2587 -1.1297 -0.2023
C -0.0142 0.2804 -0.1329
H 2.0609 0.5909 -0.4690
H -1.5308 1.8686 -0.5021
C -1.2095 0.8459 -0.4291
H 1.1849 2.0172 0.0854
Cl 0.9080 -2.3489 0.0924
O -2.1568 -0.0973 -0.6769

Rotational constants (GHz): 2.060, 1.776, 1.007

**NCc1nc2ccc(C(N)=O)cc2[nH]1, C9H10N4O**

24
C9H10N4O
C 0.3359 0.0637 -0.0251
C -0.7669 -1.7877 -3.0536
N 1.2911 0.7255 0.7137
H 0.7770 2.4792 3.4793
C -0.8129 -1.1311 -1.7127
N 2.5927 2.5574 2.3031
H 1.8761 1.1147 3.6143
H 1.2434 -0.5728 -1.9015
N -1.7901 -2.6464 -3.3451
O 0.1205 -1.5579 -3.8555
H -2.3198 -3.0635 -2.6036
H -2.9050 -0.4326 0.9066
C 0.6906 1.1273 1.8709
C -1.9823 -1.0900 -0.9271
H 3.2715 2.8164 3.0042
N -0.5699 0.7852 1.9548
H 2.2405 0.9496 0.4727
C -0.8225 0.1066 0.7738
C 0.3661 -0.5416 -1.2719
H 2.2741 3.4149 1.8718
C -2.0035 -0.4749 0.3133
H -1.6776 -3.1795 -4.1888
H -2.8995 -1.5129 -1.3122
C 1.4704 1.8504 2.9186

Rotational constants (GHz): 2.023, 0.345, 0.297